Conformers (calculated, isolated molecules, atoms numbered as in the SMILES, hydrogens last, from a machine-learned potential, ±0.4 kJ/mol):

COC(=O)C(=O)[C@H]1CCCC[C@H]1C#C[C@H]1[C@H]2C[C@@H](O)S[C@@H]2C[C@@H]1C:

conformer,shape,ΔE (kJ/mol)
1,C1-O2-C3-O4 -1°; O2-C3-C5-O6 36°; C3-C5-C7-C8 54°; C17-C18-O19-H43 58°; C5 on C7 equatorial; C13 on C12 axial,0.0
2,C1-O2-C3-O4 0°; O2-C3-C5-O6 -20°; C3-C5-C7-C8 180°; C17-C18-O19-H43 77°; C5 on C7 equatorial; C13 on C12 axial,5.5
3,C1-O2-C3-O4 4°; O2-C3-C5-O6 7°; C3-C5-C7-C8 73°; C17-C18-O19-H43 159°; C5 on C7 axial; C13 on C12 equatorial,11.7
4,C1-O2-C3-O4 0°; O2-C3-C5-O6 9°; C3-C5-C7-C8 77°; C17-C18-O19-H43 70°; C5 on C7 axial; C13 on C12 equatorial,19.8

COC(=O)C(=O)[C@H]1CCCC[C@H]1C#C[C@@H]1[C@@H]2C[C@H](O)S[C@@H]2C[C@H]1C:

conformer,shape,ΔE (kJ/mol)
1,C1-O2-C3-O4 2°; O2-C3-C5-O6 -6°; C3-C5-C7-C8 85°; C17-C18-O19-H43 -53°; C5 on C7 axial; C13 on C12 equatorial; hydrogen bond O19-H···O6 2.11 Å,0.0
2,C1-O2-C3-O4 0°; O2-C3-C5-O6 -20°; C3-C5-C7-C8 99°; C17-C18-O19-H43 -169°; C5 on C7 axial; C13 on C12 equatorial,2.1
3,C1-O2-C3-O4 3°; O2-C3-C5-O6 -27°; C3-C5-C7-C8 -178°; C17-C18-O19-H43 -168°,8.1
4,C1-O2-C3-O4 0°; O2-C3-C5-O6 -31°; C3-C5-C7-C8 143°; C17-C18-O19-H43 -65°; C5 on C7 axial; C13 on C12 equatorial,11.0
5,C1-O2-C3-O4 1°; O2-C3-C5-O6 148°; C3-C5-C7-C8 175°; C17-C18-O19-H43 -49°; hydrogen bond O19-H···O4 2.10 Å,25.6

COC(=O)C(=O)c1c(/C=N/c2ccsc2F)cccc1[N+](=O)[O-]:

conformer,shape,ΔE (kJ/mol)
1,C1-O2-C3-O4 0°; O2-C3-C5-O6 -8°; C3-C5-C7-C8 -88°; C7-C8-C9-N10 7°; C9-N10-C11-C12 162°,0.0
2,C1-O2-C3-O4 -1°; O2-C3-C5-O6 173°; C3-C5-C7-C8 -89°; C7-C8-C9-N10 10°; C9-N10-C11-C12 169°,0.9
3,C1-O2-C3-O4 -2°; O2-C3-C5-O6 18°; C3-C5-C7-C8 -119°; C7-C8-C9-N10 -172°; C9-N10-C11-C12 -149°,7.2
4,C1-O2-C3-O4 -2°; O2-C3-C5-O6 18°; C3-C5-C7-C8 -116°; C7-C8-C9-N10 179°; C9-N10-C11-C12 152°,8.3

COC(=O)C(=O)c1cccc(C=O)c1:

conformer,shape,ΔE (kJ/mol)
1,C1-O2-C3-O4 -2°; O2-C3-C5-O6 -49°; C3-C5-C7-C8 -4°; C10-C11-C12-O13 0°,0.0
2,C1-O2-C3-O4 -1°; O2-C3-C5-O6 -43°; C3-C5-C7-C8 175°; C10-C11-C12-O13 1°,0.1
3,C1-O2-C3-O4 1°; O2-C3-C5-O6 56°; C3-C5-C7-C8 -172°; C10-C11-C12-O13 -179°,1.6
4,C1-O2-C3-O4 -2°; O2-C3-C5-O6 -48°; C3-C5-C7-C8 -4°; C10-C11-C12-O13 -180°,3.6